Calculated conformers (gas phase, atoms numbered as in the SMILES, hydrogens last, from a machine-learned potential, ±0.1 kcal/mol)

**N#Cc1ccc(CC(=S)c2ccc(Cl)cc2)cc1**

| conformer | shape | ΔE (kcal/mol) |
| --- | --- | --- |
| 1 | C5-C6-C7-C8 140°; C6-C7-C8-S9 113°; C7-C8-C10-C11 -8° | 0.00 |
| 2 | C5-C6-C7-C8 -136°; C6-C7-C8-S9 -114°; C7-C8-C10-C11 -168° | 0.01 |
| 3 | C5-C6-C7-C8 -66°; C6-C7-C8-S9 108°; C7-C8-C10-C11 -25° | 0.26 |
| 4 | C5-C6-C7-C8 77°; C6-C7-C8-S9 -104°; C7-C8-C10-C11 -147° | 0.38 |
| 5 | C5-C6-C7-C8 97°; C6-C7-C8-S9 99°; C7-C8-C10-C11 -33° | 0.43 |

**COc1cc(Oc2cn[nH]n2)cc2cnc(CO)cc12**

| conformer | shape | ΔE (kcal/mol) |
| --- | --- | --- |
| 1 | C1-O2-C3-C4 0°; C4-C5-O6-C7 178°; C5-O6-C7-C8 -96°; N15-C16-C17-O18 35°; C16-C17-O18-H31 -34°; hydrogen bond O18-H···N15 2.14 Å | 0.00 |
| 2 | C1-O2-C3-C4 1°; C4-C5-O6-C7 -50°; C5-O6-C7-C8 165°; N15-C16-C17-O18 31°; C16-C17-O18-H31 -30°; hydrogen bond O18-H···N15 2.10 Å | 0.48 |
| 3 | C1-O2-C3-C4 1°; C4-C5-O6-C7 -56°; C5-O6-C7-C8 170°; N15-C16-C17-O18 -2°; C16-C17-O18-H31 2°; hydrogen bond O18-H···N15 1.97 Å | 0.58 |
| 4 | C1-O2-C3-C4 0°; C4-C5-O6-C7 -46°; C5-O6-C7-C8 -36°; N15-C16-C17-O18 30°; C16-C17-O18-H31 -29°; hydrogen bond O18-H···N15 2.09 Å | 0.84 |